Conformers of CN(C)[C@@]12CNCCC[C@@H]1C[C@H](S(=O)(=O)c1ccccc1)C2 (computed, gas phase, atoms numbered as in the SMILES, hydrogens last, machine-learned potential, ±0.4 kJ/mol):

conformer: shape, relative energy (kJ/mol)
1: C1-N2-C4-C5 -169°; C11-C12-S13-O14 -55°; C12-S13-C16-C17 82°; hydrogen bond N6-H···N2 2.23 Å, 0.0
2: C1-N2-C4-C5 -52°; C11-C12-S13-O14 -63°; C12-S13-C16-C17 96°, 0.2
3: C1-N2-C4-C5 -51°; C11-C12-S13-O14 179°; C12-S13-C16-C17 -94°, 1.0
4: C1-N2-C4-C5 -52°; C11-C12-S13-O14 -52°; C12-S13-C16-C17 -99°, 2.1
5: C1-N2-C4-C5 -52°; C11-C12-S13-O14 -174°; C12-S13-C16-C17 92°, 2.2